**Bond lengths and angles, calculated (isolated molecules, atoms numbered as in the SMILES, hydrogens last)**

COc1ccnc(S(C)(=O)=O)n1

bond: length (Å)
C1-O2: 1.436
O2-C3: 1.327
C3:C4: 1.406
C4:C5: 1.372
C5:N6: 1.352
N6:C7: 1.314
C7-S8: 1.798
S8-C9: 1.761
S8=O10: 1.431
S8=O11: 1.431
C7:N12: 1.332
N12:C3: 1.321

angle: value (degrees)
C1-O2-C3: 116.3
O2-C3-C4: 117.8
O2-C3-N12: 120.1
C4-C3-N12: 122.1
C3-C4-C5: 116.4
C4-C5-N6: 122.7
C5-N6-C7: 114.3
N6-C7-S8: 117.9
N6-C7-N12: 129.2
S8-C7-N12: 112.9
C7-S8-C9: 103.5
C7-S8-O10: 107.3
C7-S8-O11: 107.2
C9-S8-O10: 108.7

COC(=O)COC(=O)/C=C\c1ccc(F)cc1

bond: length (Å)
C1-O2: 1.435
O2-C3: 1.335
C3=O4: 1.201
C3-C5: 1.514
C5-O6: 1.414
O6-C7: 1.351
C7=O8: 1.206
C7-C9: 1.476
C9=C10: 1.342
C10-C11: 1.469
C11:C12: 1.398
C12:C13: 1.389
C13:C14: 1.382
C14-F15: 1.343
C14:C16: 1.384
C16:C17: 1.388
C17:C11: 1.398

angle: value (degrees)
C1-O2-C3: 114.5
O2-C3-O4: 124.8
O2-C3-C5: 109.8
O4-C3-C5: 125.4
C3-C5-O6: 111.2
C5-O6-C7: 114.1
O6-C7-O8: 122.7
O6-C7-C9: 114.0
O8-C7-C9: 123.3
C7-C9-C10: 129.4
C9-C10-C11: 130.4
C10-C11-C12: 118.4
C10-C11-C17: 122.6
C12-C11-C17: 118.8